Proton affinities (calculated, isolated molecules, 298.15 K, ±0.5 kcal/mol)

COC1CC(O)C(=O)O1

| ion formed | atom | proton affinity (kcal/mol) |
| --- | --- | --- |
| COC1CC(O)C(=[OH+])O1 | O | 200.7 |
| C[OH+]C1CC(O)C(=O)O1 | O | 188.8 |
| COC1CC([OH2+])C(=O)O1 | O | 183.6 |

COC1CC(O)OC1=O

| ion formed | atom | proton affinity (kcal/mol) |
| --- | --- | --- |
| COC1CC(O)OC1=[OH+] | O | 201.1 |
| C[OH+]C1CC(O)OC1=O | O | 190.6 |
| COC1CC([OH2+])OC1=O | O | 189.7 |

COC1CC(S)C(=O)O1

| ion formed | atom | proton affinity (kcal/mol) |
| --- | --- | --- |
| COC1CC(S)C(=[OH+])O1 | O | 201.6 |
| C[OH+]C1CC(S)C(=O)O1 | O | 191.8 |
| COC1CC([SH2+])C(=O)O1 | S | 186.8 |

COC1CC(S)OC1=O

| ion formed | atom | proton affinity (kcal/mol) |
| --- | --- | --- |
| COC1CC(S)OC1=[OH+] | O | 200.8 |
| C[OH+]C1CC(S)OC1=O | O | 189.5 |
| COC1CC([SH2+])OC1=O | S | 185.4 |
| COC1CC(S)[OH+]C1=O | O | 182.9 |